Computed conformers (isolated molecules, atoms numbered as in the SMILES, hydrogens last, ±0.4 kJ/mol):

CC(C)COC[Si](C)(C)C:

conformer: shape, relative energy (kJ/mol)
- 1: C1-C2-C4-O5 176°; C2-C4-O5-C6 179°; C4-O5-C6-Si7 -180°; O5-C6-Si7-C8 180°, 0.0
- 2: C1-C2-C4-O5 62°; C2-C4-O5-C6 -180°; C4-O5-C6-Si7 -180°; O5-C6-Si7-C8 60°, 1.1
- 3: C1-C2-C4-O5 56°; C2-C4-O5-C6 76°; C4-O5-C6-Si7 -179°; O5-C6-Si7-C8 62°, 3.7

CC(=O)NCc1nc(F)n[nH]1:

- 1: C1-C2-N4-C5 179°; C2-N4-C5-C6 73°; N4-C5-C6-N7 114°; hydrogen bond N11-H···O3 2.10 Å, 0.0
- 2: C1-C2-N4-C5 178°; C2-N4-C5-C6 -72°; N4-C5-C6-N7 -114°; hydrogen bond N11-H···O3 2.10 Å, 0.1
- 3: C1-C2-N4-C5 -178°; C2-N4-C5-C6 -172°; N4-C5-C6-N7 -22°, 17.4
- 4: C1-C2-N4-C5 -175°; C2-N4-C5-C6 138°; N4-C5-C6-N7 34°, 18.2

CCOCC[C@H]1CNC[C@H](C=O)C1:

- 1: C1-C2-O3-C4 -177°; C2-O3-C4-C5 -78°; O3-C4-C5-C6 -172°; C4-C5-C6-C7 171°; C9-C10-C11-O12 -144°; C5 on C6 equatorial; C11 on C10 axial, 0.0
- 2: C1-C2-O3-C4 -83°; C2-O3-C4-C5 -78°; O3-C4-C5-C6 -48°; C4-C5-C6-C7 -179°; C9-C10-C11-O12 2°; C5 on C6 equatorial; C11 on C10 axial, 3.3
- 3: C1-C2-O3-C4 -76°; C2-O3-C4-C5 -176°; O3-C4-C5-C6 -177°; C4-C5-C6-C7 170°; C9-C10-C11-O12 -128°; C5 on C6 equatorial; C11 on C10 axial, 4.5
- 4: C1-C2-O3-C4 -74°; C2-O3-C4-C5 -177°; O3-C4-C5-C6 71°; C4-C5-C6-C7 -66°; C9-C10-C11-O12 -144°; C5 on C6 equatorial; C11 on C10 axial, 4.5
- 5: C1-C2-O3-C4 75°; C2-O3-C4-C5 175°; O3-C4-C5-C6 176°; C4-C5-C6-C7 67°; C9-C10-C11-O12 -125°; C5 on C6 equatorial; C11 on C10 axial, 5.5